Conformers, calculated (gas phase, atoms numbered as in the SMILES, hydrogens last, from a machine-learned potential, ±0.1 kcal/mol):

C[C@@H]([C@@H]1CO[C@@H]2NCCC[C@@H]12)[C@H]1CCCCN1

{"conformer": "1", "shape": "C1-C2-C3-C4 -66°; C1-C2-C12-C13 -59°", "delta_e_kcal_per_mol": 0.00}
{"conformer": "2", "shape": "C1-C2-C3-C4 64°; C1-C2-C12-C13 177°", "delta_e_kcal_per_mol": 1.22}
{"conformer": "3", "shape": "C1-C2-C3-C4 68°; C1-C2-C12-C13 59°", "delta_e_kcal_per_mol": 1.46}
{"conformer": "4", "shape": "C1-C2-C3-C4 -64°; C1-C2-C12-C13 32°", "delta_e_kcal_per_mol": 2.06}
{"conformer": "5", "shape": "C1-C2-C3-C4 -64°; C1-C2-C12-C13 154°", "delta_e_kcal_per_mol": 2.63}

C[C@@H]([C@@H]1CO[C@@H]2NCCC[C@H]12)[C@@H]1CCCCN1

{"conformer": "1", "shape": "C1-C2-C3-C4 -58°; C1-C2-C12-C13 65°; O5 on C6 axial; C3 on C11 equatorial; C2 on C12 equatorial", "delta_e_kcal_per_mol": 0.00}
{"conformer": "2", "shape": "C1-C2-C3-C4 -50°; C1-C2-C12-C13 -70°; O5 on C6 axial; C3 on C11 equatorial; C2 on C12 equatorial", "delta_e_kcal_per_mol": 1.93}
{"conformer": "3", "shape": "C1-C2-C3-C4 -53°; C1-C2-C12-C13 71°", "delta_e_kcal_per_mol": 5.53}
{"conformer": "4", "shape": "C1-C2-C3-C4 159°; C1-C2-C12-C13 64°; O5 on C6 axial; C3 on C11 equatorial; C2 on C12 equatorial", "delta_e_kcal_per_mol": 7.20}
{"conformer": "5", "shape": "C1-C2-C3-C4 26°; C1-C2-C12-C13 -71°", "delta_e_kcal_per_mol": 7.53}

C[C@@H]([C@@H]1CO[C@H]2NCCC[C@@H]12)[C@@H]1CCCCN1

{"conformer": "1", "shape": "C1-C2-C3-C4 64°; C1-C2-C12-C13 177°; O5 on C6 axial; C3 on C11 equatorial; C2 on C12 equatorial", "delta_e_kcal_per_mol": 0.00}
{"conformer": "2", "shape": "C1-C2-C3-C4 53°; C1-C2-C12-C13 62°", "delta_e_kcal_per_mol": 0.69}
{"conformer": "3", "shape": "C1-C2-C3-C4 -171°; C1-C2-C12-C13 79°; O5 on C6 axial; C3 on C11 equatorial; C2 on C12 equatorial", "delta_e_kcal_per_mol": 0.82}
{"conformer": "4", "shape": "C1-C2-C3-C4 -166°; C1-C2-C12-C13 169°; O5 on C6 axial; C3 on C11 equatorial; C2 on C12 equatorial", "delta_e_kcal_per_mol": 1.57}
{"conformer": "5", "shape": "C1-C2-C3-C4 65°; C1-C2-C12-C13 -177°", "delta_e_kcal_per_mol": 2.40}

C#Cc1cccc(C2CCC2)c1

{"conformer": "1", "shape": "C6-C7-C8-C9 127°", "delta_e_kcal_per_mol": 0.00}
{"conformer": "2", "shape": "C6-C7-C8-C9 53°", "delta_e_kcal_per_mol": 0.03}
{"conformer": "3", "shape": "C6-C7-C8-C9 143°", "delta_e_kcal_per_mol": 0.12}
{"conformer": "4", "shape": "C6-C7-C8-C9 -166°", "delta_e_kcal_per_mol": 1.49}
{"conformer": "5", "shape": "C6-C7-C8-C9 16°", "delta_e_kcal_per_mol": 1.58}

NNc1nc(S)c(O)cc1/C(C=O)=N\O

{"conformer": "1", "shape": "H16-N1-N2-C3 -86°; N1-N2-C3-N4 10°; N4-C5-S6-H19 -180°; C5-C7-O8-H20 175°; C9-C10-C11-C12 46°; hydrogen bond N2-H···O15 2.00 Å", "delta_e_kcal_per_mol": 0.00}
{"conformer": "2", "shape": "H16-N1-N2-C3 -87°; N1-N2-C3-N4 10°; N4-C5-S6-H19 28°; C5-C7-O8-H20 19°; C9-C10-C11-C12 49°; hydrogen bond N2-H···O15 2.04 Å", "delta_e_kcal_per_mol": 0.26}
{"conformer": "3", "shape": "H16-N1-N2-C3 28°; N1-N2-C3-N4 7°; N4-C5-S6-H19 32°; C5-C7-O8-H20 16°; C9-C10-C11-C12 -125°; hydrogen bond N2-H···O13 2.10 Å", "delta_e_kcal_per_mol": 1.19}
{"conformer": "4", "shape": "H16-N1-N2-C3 -92°; N1-N2-C3-N4 -139°; N4-C5-S6-H19 -25°; C5-C7-O8-H20 -19°; C9-C10-C11-C12 83°", "delta_e_kcal_per_mol": 4.25}

COC(=O)c1nc(C#N)cc(S(C)(=O)=O)n1

{"conformer": "1", "shape": "C1-O2-C3-O4 0°; O2-C3-C5-N6 -20°; C10-C11-S12-C13 -147°", "delta_e_kcal_per_mol": 0.00}
{"conformer": "2", "shape": "C1-O2-C3-O4 0°; O2-C3-C5-N6 -1°; C10-C11-S12-C13 180°", "delta_e_kcal_per_mol": 0.35}
{"conformer": "3", "shape": "C1-O2-C3-O4 0°; O2-C3-C5-N6 178°; C10-C11-S12-C13 -146°", "delta_e_kcal_per_mol": 0.71}
{"conformer": "4", "shape": "C1-O2-C3-O4 0°; O2-C3-C5-N6 173°; C10-C11-S12-C13 141°", "delta_e_kcal_per_mol": 0.73}